Reaction enthalpies from bond strengths, calculated (gas phase, 298.15 K, bond dissociation enthalpies in kJ/mol, machine-learned potential, ±2 kJ/mol):

CC(=O)SCBr + chlorine (ClCl) → hydrogen chloride (Cl) + CC(=O)SC(Cl)Br; broken H-C in CC(=O)SCBr 398.2, Cl-Cl in chlorine (ClCl) 242.0; formed H-Cl in hydrogen chloride (Cl) 431.1, C-Cl in CC(=O)SC(Cl)Br 303.2; ΔH 640.2 - 734.3 = -94.1 kJ/mol

CC(=O)SCC(C)(C)C + hydrogen ([H][H]) → methane (C) + CC(=O)SCC(C)C; broken C-C in CC(=O)SCC(C)(C)C 360.0, H-H in hydrogen ([H][H]) 435.4; formed C-H in methane (C) 438.0, C-H in CC(=O)SCC(C)C 399.7; ΔH 795.4 - 837.7 = -42.3 kJ/mol

CC(=O)SCC(F)(F)F + methane (C) → fluoromethane (CF) + CC(=O)SCC(F)F; broken F-C in CC(=O)SCC(F)(F)F 527.3, C-H in methane (C) 438.0; formed F-C in fluoromethane (CF) 461.5, C-H in CC(=O)SCC(F)F 424.7; ΔH 965.3 - 886.2 = 79.1 kJ/mol